## Computed bond lengths and angles of N/C=C/c1cccc(Br)c1 (isolated molecules, atoms numbered as in the SMILES, hydrogens last)

{"bond": "N1-C2", "length_angstrom": 1.385}
{"bond": "C2=C3", "length_angstrom": 1.342}
{"bond": "C3-C4", "length_angstrom": 1.462}
{"bond": "C4:C5", "length_angstrom": 1.399}
{"bond": "C5:C6", "length_angstrom": 1.389}
{"bond": "C6:C7", "length_angstrom": 1.390}
{"bond": "C7:C8", "length_angstrom": 1.389}
{"bond": "C8-Br9", "length_angstrom": 1.892}
{"bond": "C8:C10", "length_angstrom": 1.384}
{"bond": "C10:C4", "length_angstrom": 1.402}

{"angle": "N1-C2-C3", "value_degrees": 125.4}
{"angle": "C2-C3-C4", "value_degrees": 124.9}
{"angle": "C3-C4-C5", "value_degrees": 119.4}
{"angle": "C3-C4-C10", "value_degrees": 122.6}
{"angle": "C5-C4-C10", "value_degrees": 118.1}
{"angle": "C4-C5-C6", "value_degrees": 121.2}
{"angle": "C5-C6-C7", "value_degrees": 120.7}
{"angle": "C6-C7-C8", "value_degrees": 118.0}
{"angle": "C7-C8-Br9", "value_degrees": 119.0}
{"angle": "C7-C8-C10", "value_degrees": 122.1}
{"angle": "Br9-C8-C10", "value_degrees": 118.8}
{"angle": "C8-C10-C4", "value_degrees": 119.9}